# Electron affinities of radicals, computed (gas phase, 298.15 K, ±0.5 kcal/mol)

radical: anion, electron affinity (kcal/mol)
C=C[CH]C(=O)N(C)CC(C)C: C=C[CH-]C(=O)N(C)CC(C)C, 36.9
COc1nc(C[O])c[nH]1: COc1nc(C[O-])c[nH]1, 42.9
CSc1ccc([NH])c(NC(C)=O)c1: CSc1ccc([NH-])c(NC(C)=O)c1, 47.1
[CH2]C(=O)Nc1cc(SC)ccc1N: [CH2-]C(=O)Nc1cc(SC)ccc1N, 49.9
COC1=NC(CO)=C[N]1: COc1nc(CO)c[n-]1, 55.9
CSc1ccc(N)c([N]C(C)=O)c1: CSc1ccc(N)c([N-]C(C)=O)c1, 59.5